# Bonds broken and formed, computed (isolated molecules, 298.15 K, bond dissociation enthalpies in kcal/mol, ±0.5 kcal/mol)

CSCN=CCC(C)C + CCl → CSCN=CCC(C)(C)C + Cl
Broken: C-H in CSCN=CCC(C)C 97.0, C-Cl in CCl 83.6
Formed: C-C in CSCN=CCC(C)(C)C 87.2, H-Cl in Cl 103.0
ΔH = 180.6 - 190.2 = -9.6 kcal/mol

CSCN=CCCO + C → CCCO + C=NCSC
Broken: C-C in CSCN=CCCO 94.2, C-H in C 104.7
Formed: C-C in CCCO 89.7, C-H in C=NCSC 97.7
ΔH = 198.9 - 187.4 = 11.5 kcal/mol

ClCC=NCC1CC1 + N → NC1CC1 + CN=CCCl
Broken: C-C in ClCC=NCC1CC1 87.0, N-H in N 107.2
Formed: C-N in NC1CC1 95.6, C-H in CN=CCCl 88.7
ΔH = 194.2 - 184.3 = 9.9 kcal/mol

ClCN=CCCc1ccccc1 + OO → Oc1ccccc1 + OCCC=NCCl
Broken: C-C in ClCN=CCCc1ccccc1 102.9, O-O in OO 50.1
Formed: C-O in Oc1ccccc1 111.3, C-O in OCCC=NCCl 97.0
ΔH = 153.0 - 208.3 = -55.3 kcal/mol